## Proton affinities, computed (gas phase, 298.15 K, ±2 kJ/mol)

### CC(=O)NCCCCO

{"ion_formed": "CC(=[OH+])NCCCCO", "atom": "O", "proton_affinity_kj_per_mol": 947.1}

### CCc1cc(SC)oc1C

{"ion_formed": "CCc1cc([SH+]C)oc1C", "atom": "S", "proton_affinity_kj_per_mol": 843.1}

### Cc1cc2cccc(C(=O)O)c2[nH]1

{"ion_formed": "Cc1cc2cccc(C(O)=[OH+])c2[nH]1", "atom": "O", "proton_affinity_kj_per_mol": 848.0}

### CC(=O)OCCC(C)O

{"ion_formed": "CC(=[OH+])OCCC(C)O", "atom": "O", "proton_affinity_kj_per_mol": 882.9}

### OCC(Cl)Br

{"ion_formed": "[OH2+]CC(Cl)Br", "atom": "O", "proton_affinity_kj_per_mol": 751.6}

### CS(=O)(=O)c1cccnc1Cl

{"ion_formed": "CS(=O)(=O)c1ccc[nH+]c1Cl", "atom": "N", "proton_affinity_kj_per_mol": 874.2}
{"ion_formed": "CS(=O)(=[OH+])c1cccnc1Cl", "atom": "O", "proton_affinity_kj_per_mol": 805.6}